**Heats of reaction (computed, gas phase, 298.15 K, ±0.03 eV)**

reaction: type, ΔH (eV), Gibbs energy of reaction (eV)
- N#CCN=CCC(=O)O + ClCl = N#CC(Cl)N=CCC(=O)O + Cl: chlorination of a saturated carbon, -1.117, -1.082
- N#CCN=CCC(=O)O + ClCl = N#CCN=CC(Cl)C(=O)O + Cl: chlorination of a saturated carbon, -0.999, -0.971